# Geometry (computed, gas phase, Å, at the energy minimum)

33
C14H11N5O3
H 1.52 -0.32 -4.50
C 2.16 -0.91 1.19
O -4.44 2.20 -0.74
H 3.63 -1.43 -3.74
H 3.87 -1.64 -1.23
C 1.09 -0.15 -2.31
H 0.88 -0.46 5.67
N 1.50 -0.43 0.10
C -2.67 -0.68 0.26
O -3.70 0.31 0.13
H 2.88 -1.40 4.02
O 3.22 -1.52 1.13
C 1.48 -0.62 2.47
N 2.94 -1.09 -3.10
C 0.97 -0.46 4.60
C -0.16 0.48 -2.15
N -4.10 3.21 -1.65
H -2.45 3.49 -2.85
C 1.78 -0.48 -3.47
N 0.29 -0.02 2.51
H 0.64 0.08 0.26
H -1.78 -0.24 0.70
N 0.00 0.06 3.81
C -2.93 2.86 -2.12
C -2.44 1.64 -1.56
C -3.46 1.30 -0.71
H -0.86 0.49 4.10
C -1.22 1.00 -1.86
H -2.44 -1.12 -0.71
H -3.08 -1.44 0.92
C 1.90 -0.60 -1.22
C 1.95 -0.92 3.76
C 3.03 -1.18 -1.73

Structure: COc1oncc1C#Cc1c[nH]cc1NC(=O)c1cc[nH]n1

29
C11H5BrClF3N4O3S
C -0.96 -2.46 -2.78
O -1.43 0.38 0.33
C 0.21 -1.26 1.91
N 1.37 -0.05 4.01
F -2.15 -2.34 -3.32
C -0.38 -1.27 3.18
C 0.57 2.35 -1.95
Br 1.59 -2.78 -0.85
F -0.51 -3.68 -3.04
H 0.99 1.71 -2.71
H -1.21 3.05 0.80
S 0.74 4.04 -2.09
H -1.33 -1.75 3.36
H 2.84 0.42 2.67
Cl -0.47 5.87 -0.08
O -1.38 -2.77 1.04
N 1.36 -0.66 1.70
C -0.18 4.29 -0.65
C -0.61 3.12 -0.10
C -0.51 -1.97 0.79
H 1.10 -0.17 -1.46
C -0.05 -1.73 -0.67
N 0.20 -0.66 4.21
F -0.13 -1.60 -3.37
C -0.52 0.62 -0.44
C -0.16 2.00 -0.85
C 1.89 -0.08 2.79
N 0.24 -0.38 -0.97
O -1.10 -2.25 -1.45

Structure: O=C(N[C@](Br)(OC(F)(F)F)C(=O)c1cnncn1)c1csc(Cl)c1

44
C16H26N2
H -1.44 -1.84 -2.66
H 0.65 -0.54 -3.81
H 1.10 0.79 -0.37
H 1.18 -2.34 2.15
H -1.35 -2.18 2.05
C 0.90 2.13 -4.52
H 2.75 0.63 -2.00
H -1.18 -2.33 5.08
H -0.15 2.38 -4.68
C -0.18 2.21 3.31
H -1.84 -3.57 4.00
C -0.42 1.38 4.40
C -1.38 -0.86 -2.18
H -2.15 -0.79 -1.42
H -0.57 1.23 -0.69
H 0.39 -3.77 2.82
C 0.53 -2.70 2.95
C -0.14 1.64 2.04
C 1.11 1.45 -3.17
H -1.65 1.22 -2.82
N -0.37 -0.34 0.65
C -1.67 -2.50 4.13
H -0.03 3.27 3.45
C 0.09 0.38 -0.52
H -0.45 1.78 5.41
C -1.27 0.28 -3.21
C -0.60 -0.48 3.07
H 0.05 2.27 1.18
H -2.64 -2.00 4.16
H 1.21 1.46 -5.33
H 1.49 3.04 -4.60
H -0.09 -1.31 0.67
H 1.05 -2.54 3.89
H 0.72 -1.40 -1.54
H 2.95 0.49 -3.75
C -0.82 -1.98 2.98
H 0.78 2.14 -2.39
N -0.62 0.07 4.28
C -0.35 0.27 1.90
C 0.27 0.19 -3.08
H -1.70 0.11 -4.20
C 2.58 1.14 -2.95
H 3.18 2.05 -2.96
C 0.07 -0.54 -1.72

Structure: CC(C)c1ncccc1NC[C@H]1CC[C@H]1C(C)C

44
C16H26N2
H 4.01 2.02 1.95
H 1.88 1.00 -1.01
H 3.55 -0.37 3.27
H 2.43 0.95 3.65
H 4.08 1.47 0.28
C -1.19 -0.58 -2.76
H -0.80 0.10 -4.77
H 2.60 -0.52 0.97
H 1.68 -2.00 3.31
C -3.99 0.64 -0.74
H -1.25 -2.73 -2.35
H 0.34 1.38 -0.24
H -0.78 -2.31 -4.00
H 3.54 3.11 0.64
C 2.54 0.01 3.11
C 0.12 -1.60 1.22
H -0.04 0.30 2.25
H -0.01 -1.70 -0.86
H -2.49 0.26 -4.26
C -2.41 -0.24 0.82
H 1.45 2.68 -0.68
C -1.43 -2.03 -3.17
C -2.03 -0.24 -1.56
C -3.63 0.38 0.57
H 0.91 -2.34 1.05
C 1.39 1.66 -0.29
C 2.07 1.57 1.07
H -2.11 -0.45 1.83
H -1.29 1.39 -3.66
H 0.82 -0.82 4.31
H -2.46 -2.16 -3.49
C 1.37 -0.95 3.38
C 2.05 0.16 1.64
C 3.51 2.07 0.99
C 0.70 -0.48 2.07
C -1.58 -0.57 -0.25
H 1.52 2.20 1.77
H -0.14 -0.46 -2.48
H -4.94 1.12 -0.97
H -0.67 -2.11 1.78
H -4.28 0.65 1.39
N -0.35 -1.17 -0.08
N -3.21 0.34 -1.78
C -1.46 0.35 -3.94

Structure: CC(C)c1ncccc1NC[C@H]1CC[C@@H]1C(C)C